**Vibrations, calculated (isolated molecules, harmonic)**

CCO[C@@H]1C[C@H](O)C[C@H]1C(F)F, C8H14F2O2:

Frequencies (harmonic, cm-1): 41, 59, 82, 105, 125, 174, 198, 235, 252, 312, 347, 402, 409, 460, 475, 482, 557, 686, 722, 789, 824, 852, 872, 883, 918, 957, 984, 1008, 1009, 1061, 1091, 1099, 1122, 1140, 1158, 1176, 1192, 1207, 1224, 1259, 1274, 1310, 1311, 1334, 1343, 1352, 1376, 1385, 1404, 1412, 1420, 1444, 1461, 1471, 1493, 1494, 1509, 1534, 2992, 3020, 3027, 3052, 3066, 3069, 3078, 3089, 3102, 3132, 3133, 3138, 3138, 3763
Zero-point energy: 138.8 kcal/mol
Entropy at 298.15 K (vibrations below 60 cm^-1 counted as 60): 459.6 J/(mol K)
Rotational constants (GHz): 1.138, 0.674, 0.518

C#CCCC(=O)OC(=O)Cc1ccc(C)cc1, C14H14O3:

Frequencies (harmonic, cm-1): 32, 38, 41, 44, 53, 73, 80, 91, 128, 162, 201, 215, 289, 319, 334, 358, 377, 413, 416, 453, 479, 512, 550, 646, 648, 652, 657, 663, 704, 726, 770, 780, 807, 838, 858, 867, 928, 965, 970, 983, 988, 1013, 1042, 1045, 1053, 1067, 1129, 1135, 1177, 1206, 1226, 1231, 1246, 1266, 1292, 1318, 1327, 1336, 1357, 1387, 1419, 1445, 1465, 1477, 1490, 1496, 1502, 1557, 1623, 1666, 1815, 1849, 2178, 3040, 3056, 3074, 3080, 3105, 3107, 3131, 3134, 3146, 3164, 3174, 3182, 3192, 3464
Zero-point energy: 154.4 kcal/mol
Entropy at 298.15 K (vibrations below 60 cm^-1 counted as 60): 562.4 J/(mol K)
Rotational constants (GHz): 0.535, 0.426, 0.291

O=C(O)C[C@@H]1C=C1c1cccs1, C9H8O2S:

Frequencies (harmonic, cm-1): 32, 53, 77, 92, 124, 172, 238, 357, 381, 430, 473, 477, 513, 565, 584, 639, 666, 673, 699, 723, 760, 848, 872, 877, 901, 914, 935, 1011, 1055, 1062, 1072, 1098, 1160, 1170, 1216, 1256, 1263, 1304, 1379, 1392, 1424, 1458, 1459, 1549, 1808, 1810, 3045, 3081, 3095, 3218, 3229, 3253, 3284, 3770
Zero-point energy: 92.9 kcal/mol
Entropy at 298.15 K (vibrations below 60 cm^-1 counted as 60): 444.3 J/(mol K)
Rotational constants (GHz): 1.597, 0.474, 0.389

O=C(CCC(=O)B(O)O)Oc1ccccc1, C10H11BO5:

Frequencies (harmonic, cm-1): 18, 24, 40, 51, 61, 94, 120, 156, 189, 209, 274, 331, 362, 399, 417, 419, 451, 508, 520, 534, 597, 621, 641, 670, 679, 700, 711, 756, 772, 824, 841, 886, 926, 933, 982, 992, 1003, 1021, 1022, 1028, 1045, 1056, 1096, 1121, 1172, 1175, 1186, 1205, 1235, 1274, 1324, 1349, 1355, 1364, 1416, 1477, 1483, 1490, 1492, 1530, 1644, 1649, 1711, 1825, 3060, 3066, 3118, 3142, 3188, 3196, 3207, 3214, 3221, 3788, 3846
Zero-point energy: 129.4 kcal/mol
Entropy at 298.15 K (vibrations below 60 cm^-1 counted as 60): 521.5 J/(mol K)
Rotational constants (GHz): 0.802, 0.403, 0.331